Enthalpies of homolysis, calculated (isolated molecules, 298.15 K, from a machine-learned potential, ±0.02 eV):

CC(=O)Oc1ccc2cc(C=O)oc2c1

bond	radicals formed	enthalpy of homolysis (eV)
C-C	[CH3] + O=[C]Oc1ccc2cc(C=O)oc2c1	4.095
C-O	C[C]=O + [O]c1ccc2cc(C=O)oc2c1	3.168
C-O	CC([O])=O + O=Cc1cc2cc[c]cc2o1	4.324
C-C	CC(=O)Oc1ccc2c[c]oc2c1 + [CH]=O	4.572
C-H	[CH2]C(=O)Oc1ccc2cc(C=O)oc2c1 + [H]	4.273
C-H	CC(=O)Oc1[c]cc2cc(C=O)oc2c1 + [H]	4.961
C-H	CC(=O)Oc1c[c]c2cc(C=O)oc2c1 + [H]	4.949
C-H	CC(=O)Oc1ccc2[c]c(C=O)oc2c1 + [H]	5.240
C-H	CC(=O)Oc1ccc2cc([C]=O)oc2c1 + [H]	3.962
C-H	CC(=O)Oc1[c]c2oc(C=O)cc2cc1 + [H]	5.096

COCC=NCS

bond	radicals formed	enthalpy of homolysis (eV)
C-O	[CH3] + [O]CC=NCS	3.634
C-O	C[O] + [CH2]C=NCS	3.146
C-C	[CH2]OC + [CH]=NCS	3.741
C-N	COCC=[N] + [CH2]S	2.961
C-S	[CH2]N=CCOC + [SH]	2.709
C-H	[CH2]OCC=NCS + [H]	4.194
C-H	CO[CH]C=NCS + [H]	3.538
C-H	COC[C]=NCS + [H]	4.231
C-H	COCC=N[CH]S + [H]	3.560
S-H	COCC=NC[S] + [H]	3.794

N#CCC(N)C(=O)NCCCl

bond	radicals formed	enthalpy of homolysis (eV)
C-C	[C]#N + [CH2]C(N)C(=O)NCCCl	5.286
C-C	[CH2]C#N + N[CH]C(=O)NCCCl	2.980
C-N	N#CC[CH]C(=O)NCCCl + [NH2]	3.681
C-C	N#CC[CH]N + O=[C]NCCCl	3.623
C-N	N#CCC(N)[C]=O + [NH]CCCl	4.388
C-N	N#CCC(N)C([NH])=O + [CH2]CCl	4.312
C-C	[CH2]NC(=O)C(N)CC#N + [CH2]Cl	3.581
C-Cl	[CH2]CNC(=O)C(N)CC#N + [Cl]	3.728
C-H	N#C[CH]C(N)C(=O)NCCCl + [H]	4.065
C-H	N#CC[C](N)C(=O)NCCCl + [H]	3.720
N-H	N#CCC([NH])C(=O)NCCCl + [H]	4.408
N-H	N#CCC(N)C(=O)[N]CCCl + [H]	4.834
C-H	N#CCC(N)C(=O)N[CH]CCl + [H]	4.090
C-H	N#CCC(N)C(=O)NC[CH]Cl + [H]	4.297

CNc1ccccc1

bond	radicals formed	enthalpy of homolysis (eV)
C-N	[CH3] + [NH]c1ccccc1	3.119
C-N	C[NH] + [c]1ccccc1	4.349
C-H	[CH2]Nc1ccccc1 + [H]	3.962
N-H	C[N]c1ccccc1 + [H]	3.831
C-H	CNc1[c]cccc1 + [H]	4.884
C-H	CNc1c[c]ccc1 + [H]	4.866
C-H	CNc1cc[c]cc1 + [H]	4.930

CC(C)(C)c1nc(C(O)C2CCC2)c[nH]1

bond	radicals formed	enthalpy of homolysis (eV)
C-C	[CH3] + C[C](C)c1nc(C(O)C2CCC2)c[nH]1	3.274
C-C	C[C](C)C + OC(c1c[nH][c]n1)C1CCC1	4.637
C-C	CC(C)(C)c1n[c]c[nH]1 + O[CH]C1CCC1	4.615
C-O	CC(C)(C)c1nc([CH]C2CCC2)c[nH]1 + [OH]	3.696
C-C	CC(C)(C)c1nc([CH]O)c[nH]1 + [CH]1CCC1	3.315
C-H	[CH2]C(C)(C)c1nc(C(O)C2CCC2)c[nH]1 + [H]	4.418
C-H	CC(C)(C)c1nc([C](O)C2CCC2)c[nH]1 + [H]	3.544
O-H	CC(C)(C)c1nc(C([O])C2CCC2)c[nH]1 + [H]	4.639
C-H	CC(C)(C)c1nc(C(O)[C]2CCC2)c[nH]1 + [H]	4.329
C-H	CC(C)(C)c1nc(C(O)C2[CH]CC2)c[nH]1 + [H]	4.352
C-H	CC(C)(C)c1nc(C(O)C2C[CH]C2)c[nH]1 + [H]	4.326
C-H	CC(C)(C)c1nc(C(O)C2CCC2)[c][nH]1 + [H]	5.224
N-H	CC(C)(C)C1=NC(C(O)C2CCC2)=C[N]1 + [H]	3.947

FCCCCC1CC1

bond	radicals formed	enthalpy of homolysis (eV)
C-F	[F] + [CH2]CCCC1CC1	4.898
C-C	[CH2]F + [CH2]CCC1CC1	3.974
C-C	[CH2]CF + [CH2]CC1CC1	3.896
C-C	[CH2]CCF + [CH2]C1CC1	3.736
C-C	[CH2]CCCF + [CH]1CC1	4.250
C-H	F[CH]CCCC1CC1 + [H]	4.306
C-H	FC[CH]CCC1CC1 + [H]	4.321
C-H	FCC[CH]CC1CC1 + [H]	4.302
C-H	FCCC[CH]C1CC1 + [H]	4.192
C-H	FCCCC[C]1CC1 + [H]	4.580
C-H	FCCCCC1[CH]C1 + [H]	4.707